Enthalpies of homolysis, calculated (gas phase, 298.15 K, ±1.8 kJ/mol):

**O=C=CC(F)F**

| bond | radicals formed | enthalpy of homolysis (kJ/mol) |
| --- | --- | --- |
| C-C | [CH]=C=O + F[CH]F | 403 |
| C-H | O=C=C[C](F)F + [H] | 408 |
| C-H | O=C=[C]C(F)F + [H] | 449 |
| C-F | O=C=C[CH]F + [F] | 475 |

**O=C=CC1CC1**

| bond | radicals formed | enthalpy of homolysis (kJ/mol) |
| --- | --- | --- |
| C-H | O=C=[C]C1CC1 + [H] | 406 |
| C-H | O=C=C[C]1CC1 + [H] | 413 |
| C-C | [CH]=C=O + [CH]1CC1 | 424 |
| C-H | O=C=CC1[CH]C1 + [H] | 455 |